Bond dissociation enthalpies (computed, gas phase, 298.15 K, ±0.5 kcal/mol)

FC1CCCC2OCC12:

| bond | radicals formed | bond dissociation enthalpy (kcal/mol) |
| --- | --- | --- |
| C-H | FC1CCC[C]2OCC21 + [H] | 94.5 |
| C-H | F[C]1CCCC2OCC12 + [H] | 96.3 |
| C-H | FC1CCCC2O[CH]C12 + [H] | 96.4 |
| C-H | FC1CC[CH]C2OCC12 + [H] | 96.9 |
| C-H | FC1[CH]CCC2OCC12 + [H] | 97.3 |
| C-H | FC1C[CH]CC2OCC12 + [H] | 99.1 |
| C-H | FC1CCCC2OC[C]12 + [H] | 102.0 |
| C-F | [F] + [CH]1CCCC2OCC12 | 111.9 |

FC1CCCCCC1:

| bond | radicals formed | bond dissociation enthalpy (kcal/mol) |
| --- | --- | --- |
| C-H | FC1C[CH]CCCC1 + [H] | 95.8 |
| C-H | F[C]1CCCCCC1 + [H] | 96.0 |
| C-H | FC1CC[CH]CCC1 + [H] | 96.1 |
| C-H | FC1[CH]CCCCC1 + [H] | 97.3 |
| C-F | [F] + [CH]1CCCCCC1 | 112.8 |

FC1CCCCCC1OCc1ccnnn1:

| bond | radicals formed | bond dissociation enthalpy (kcal/mol) |
| --- | --- | --- |
| C-O | [O]C1CCCCCC1F + [CH2]c1ccnnn1 | 76.7 |
| C-H | FC1CCCCCC1O[CH]c1ccnnn1 + [H] | 83.0 |
| C-O | FC1[CH]CCCCC1 + [O]Cc1ccnnn1 | 86.1 |
| C-H | FC1CCCCC[C]1OCc1ccnnn1 + [H] | 93.0 |
| C-H | F[C]1CCCCCC1OCc1ccnnn1 + [H] | 96.6 |
| C-H | FC1CCCC[CH]C1OCc1ccnnn1 + [H] | 97.4 |
| C-H | FC1CCC[CH]CC1OCc1ccnnn1 + [H] | 97.5 |
| C-H | FC1CC[CH]CCC1OCc1ccnnn1 + [H] | 97.8 |
| C-C | [CH2]OC1CCCCCC1F + [c]1ccnnn1 | 97.9 |
| C-H | FC1C[CH]CCCC1OCc1ccnnn1 + [H] | 98.6 |
| C-H | FC1[CH]CCCCC1OCc1ccnnn1 + [H] | 98.8 |
| C-H | FC1CCCCCC1OCc1c[c]nnn1 + [H] | 107.6 |
| C-F | [F] + [CH]1CCCCCC1OCc1ccnnn1 | 112.6 |
| C-H | FC1CCCCCC1OCc1[c]cnnn1 + [H] | 113.5 |

FC1CCCNC1:

| bond | radicals formed | bond dissociation enthalpy (kcal/mol) |
| --- | --- | --- |
| C-H | FC1[CH]NCCC1 + [H] | 90.9 |
| C-H | FC1CC[CH]NC1 + [H] | 92.5 |
| N-H | FC1CCC[N]C1 + [H] | 96.2 |
| C-H | F[C]1CCCNC1 + [H] | 99.6 |
| C-H | FC1[CH]CCNC1 + [H] | 99.8 |
| C-H | FC1C[CH]CNC1 + [H] | 99.8 |
| C-F | [F] + [CH]1CCCNC1 | 116.1 |

FC1CCCOCC1Cl:

| bond | radicals formed | bond dissociation enthalpy (kcal/mol) |
| --- | --- | --- |
| C-Cl | FC1[CH]COCCC1 + [Cl] | 82.3 |
| C-H | FC1CCCO[CH]C1Cl + [H] | 92.8 |
| C-H | FC1CC[CH]OCC1Cl + [H] | 94.7 |
| C-H | FC1CCCOC[C]1Cl + [H] | 95.7 |
| C-H | FC1C[CH]COCC1Cl + [H] | 96.8 |
| C-H | F[C]1CCCOCC1Cl + [H] | 97.7 |
| C-H | FC1[CH]CCOCC1Cl + [H] | 98.1 |
| C-F | [F] + ClC1[CH]CCCOC1 | 110.5 |

FC1CCCSC1:

| bond | radicals formed | bond dissociation enthalpy (kcal/mol) |
| --- | --- | --- |
| C-H | FC1CC[CH]SC1 + [H] | 93.8 |
| C-H | FC1[CH]SCCC1 + [H] | 94.9 |
| C-H | FC1C[CH]CSC1 + [H] | 98.3 |
| C-H | F[C]1CCCSC1 + [H] | 98.6 |
| C-H | FC1[CH]CCSC1 + [H] | 100.4 |
| C-F | [F] + [CH]1CCCSC1 | 114.3 |

FC1CCCSCC1:

| bond | radicals formed | bond dissociation enthalpy (kcal/mol) |
| --- | --- | --- |
| C-H | FC1C[CH]SCCC1 + [H] | 91.1 |
| C-H | FC1CC[CH]SCC1 + [H] | 94.1 |
| C-H | F[C]1CCCSCC1 + [H] | 96.0 |
| C-H | FC1C[CH]CSCC1 + [H] | 96.5 |
| C-H | FC1[CH]CCSCC1 + [H] | 97.6 |
| C-H | FC1[CH]CSCCC1 + [H] | 97.7 |
| C-F | [F] + [CH]1CCCSCC1 | 112.5 |